## Conformers of OC[C@H]1CCC[C@H](C[C@@H]2CC[C@H]3CCCC[C@H]3C2)C1 (calculated, gas phase, atoms numbered as in the SMILES, hydrogens last, ±0.1 kcal/mol)

conformer: shape | energy above the lowest (kcal/mol)
1: H20-O1-C2-C3 -178°; O1-C2-C3-C4 -61°; C6-C7-C8-C9 -55°; C7-C8-C9-C10 -146°; C2 on C3 equatorial; C8 on C7 axial; C8 on C9 equatorial; C13 on C12 equatorial; C16 on C17 axial; C11 on C12 axial; C18 on C17 equatorial | 0.00
2: H20-O1-C2-C3 -66°; O1-C2-C3-C4 63°; C6-C7-C8-C9 -177°; C7-C8-C9-C10 -59° | 2.90
3: H20-O1-C2-C3 179°; O1-C2-C3-C4 176°; C6-C7-C8-C9 177°; C7-C8-C9-C10 -57° | 3.02
4: H20-O1-C2-C3 -67°; O1-C2-C3-C4 63°; C6-C7-C8-C9 177°; C7-C8-C9-C10 -58° | 3.24
5: H20-O1-C2-C3 -66°; O1-C2-C3-C4 64°; C6-C7-C8-C9 64°; C7-C8-C9-C10 -96° | 3.67